Bonds broken and formed (computed, isolated molecules, 298.15 K, bond dissociation enthalpies in kcal/mol, from a machine-learned potential, ±0.6 kcal/mol)

COC(=O)C(O)C(=O)OCCl + N -> COC(=O)C(O)C(=O)OCN + Cl: ΔH -4.4 kcal/mol
  broken: C-Cl in COC(=O)C(O)C(=O)OCCl 82.8, N-H in N 107.2
  formed: C-N in COC(=O)C(O)C(=O)OCN 91.4, Cl-H in Cl 103.0

COC(=O)C(O)C(=O)OCO + OO -> O=C(OCO)C(O)O + COC(=O)O: ΔH -71.0 kcal/mol
  broken: C-C in COC(=O)C(O)C(=O)OCO 74.1, O-O in OO 50.1
  formed: C-O in O=C(OCO)C(O)O 83.3, C-O in COC(=O)O 111.9